# Geometry and vibrations, calculated (isolated molecules, Å, at the energy minimum)

## C(=N/C1CCCCCC1)/c1ccsc1, C12H17NS

Vibrational wavenumbers, cm⁻¹: 20, 45, 79, 111, 159, 184, 214, 243, 286, 316, 322, 384, 422, 465, 484, 494, 549, 582, 644, 649, 699, 728, 777, 800, 803, 834, 850, 866, 878, 894, 907, 920, 937, 959, 976, 994, 1033, 1040, 1052, 1096, 1111, 1136, 1167, 1173, 1199, 1224, 1232, 1256, 1274, 1303, 1314, 1339, 1364, 1377, 1381, 1392, 1397, 1398, 1402, 1417, 1432, 1453, 1484, 1490, 1493, 1495, 1506, 1512, 1550, 1686, 3012, 3012, 3015, 3021, 3031, 3032, 3036, 3060, 3065, 3070, 3072, 3080, 3081, 3089, 3239, 3240, 3258
Zero-point energy: 168.8 kcal/mol
Entropy at 298.15 K (vibrations below 60 cm^-1 counted as 60): 471.6 J/(mol K)
Rotational constants (GHz): 1.711, 0.261, 0.241

31
C(=N/C1CCCCCC1)/c1ccsc1 C12H17NS
H 1.61 -0.61 0.46
C -1.34 0.31 -1.12
C 1.50 -0.41 -1.69
H 1.40 0.66 -1.91
H 2.33 2.87 3.49
H 2.57 -0.62 -1.64
H -0.87 -1.62 -3.96
H -1.51 -1.81 -1.50
C -0.36 0.08 0.04
C 1.44 2.27 3.52
H 0.60 -1.79 -0.31
C -0.53 -0.90 -3.21
H 1.53 -1.13 -3.72
H -1.60 -0.93 2.99
H 0.96 -2.29 -2.54
C -0.99 -0.34 2.31
H 1.57 1.11 1.72
H -0.55 0.08 -3.70
H -0.99 1.17 -1.70
C -0.66 1.19 4.21
S 0.37 2.39 4.85
C 0.90 -1.24 -2.83
H -2.54 -0.81 -2.49
H -0.05 1.07 0.39
N -1.08 -0.65 1.08
C 0.88 -0.74 -0.33
H -2.29 0.60 -0.67
C 1.01 1.35 2.61
H -1.54 0.88 4.74
C -1.54 -0.87 -2.06
C -0.22 0.72 2.99

## C(=N\C1CCCCCC1)/c1ccsc1, C12H17NS

Vibrational wavenumbers, cm⁻¹: 29, 43, 58, 108, 116, 175, 211, 250, 288, 315, 327, 362, 410, 439, 470, 487, 516, 594, 630, 637, 704, 716, 770, 795, 818, 835, 845, 865, 875, 885, 919, 940, 961, 972, 980, 999, 1036, 1041, 1067, 1091, 1098, 1136, 1166, 1181, 1204, 1226, 1232, 1256, 1269, 1303, 1315, 1335, 1360, 1369, 1376, 1382, 1396, 1401, 1405, 1409, 1440, 1460, 1484, 1490, 1493, 1494, 1506, 1510, 1569, 1695, 2952, 3004, 3012, 3016, 3022, 3030, 3032, 3034, 3061, 3066, 3071, 3075, 3078, 3080, 3233, 3240, 3255
Zero-point energy: 168.4 kcal/mol
Entropy at 298.15 K (vibrations below 60 cm^-1 counted as 60): 478.9 J/(mol K)
Rotational constants (GHz): 1.909, 0.217, 0.210

31
C(=N\C1CCCCCC1)/c1ccsc1 C12H17NS
N -0.46 0.80 0.38
H 2.13 0.75 -0.55
H 0.73 -2.08 1.58
C 0.62 -0.15 0.65
C 1.52 -0.16 -0.58
C -0.42 1.91 1.00
S -2.71 5.16 0.95
H 2.77 -1.74 0.23
H 1.04 -3.82 0.08
C 1.73 -2.53 -1.50
H 1.33 -2.12 -2.43
H 0.37 2.14 1.73
H -0.70 4.50 2.17
H -4.17 4.16 -0.72
C -0.00 -1.50 1.01
C -0.48 -2.34 -0.18
H 1.21 0.19 1.52
C 0.61 -3.24 -0.75
H -0.83 -1.30 1.69
C -3.29 3.96 -0.14
C -2.52 2.84 -0.12
H 0.16 -3.97 -1.42
H 3.31 -1.10 -1.30
C -1.41 4.16 1.44
H -2.70 1.97 -0.73
H -1.30 -2.98 0.16
H 0.89 -0.07 -1.47
H 2.48 -3.27 -1.78
C -1.43 2.95 0.79
C 2.42 -1.39 -0.74
H -0.89 -1.69 -0.95